## Computed reaction energies (gas phase, 298.15 K, from a machine-learned potential, ±3 kJ/mol)

reaction: type; heat of reaction (kJ/mol); Gibbs energy of reaction (kJ/mol)
COC1COC(C(=O)O)C1 + CN ⇌ CNC(=O)C1CC(OC)CO1 + O: condensation of the acid with methylamine; -34; -35
COC1COC(C(=O)O)C1 + ClCl ⇌ O=C(O)C1CC(OCCl)CO1 + Cl: chlorination of a saturated carbon; -123; -121
COC1COC(C(=O)O)C1 + C ⇌ COC1COC(C)C1 + O=CO: exchange of groups with methane; 33; 22
COC1COC(C(=O)O)C1 + CO ⇌ COC(=O)C1CC(OC)CO1 + O: esterification with methanol; -13; -9
COC1COC(C(=O)O)C1 + ClCl ⇌ COC1COC(Cl)(C(=O)O)C1 + Cl: chlorination of a saturated carbon; -117; -116
COC1COC(C(=O)O)C1 ⇌ COC1CCOC1 + O=C=O: loss of carbon dioxide; -15; -63
COC1COC(C(C)(C)C)C1 + C ⇌ CC(C)C + COC1COC(C)C1: exchange of groups with methane; 18; 10
COC1COC(C(C)(C)C)C1 + ClCl ⇌ COC1(Cl)COC(C(C)(C)C)C1 + Cl: chlorination of a saturated carbon; -141; -137
COC1COC(C(C)(C)C)C1 + ClCl ⇌ COC1COC(C(C)(C)C)C1Cl + Cl: chlorination of a saturated carbon; -119; -114
COC1COC(C(C)(C)C)C1 + C ⇌ CC + COC1COC(C(C)C)C1: exchange of groups with methane; 19; 13
COC1COC(C(C)=O)C1 + O ⇌ COC1COC(C(C)(O)O)C1: hydration of the carbonyl group; -25; 23
COC1COC(C(C)=O)C1 + CO ⇌ COC1COC(C(C)(O)OC)C1: addition of methanol to the carbonyl group; -41; 16
COC1COC(C(C)=O)C1 + NO ⇌ COC1COC(C(C)=NO)C1 + O: oxime formation; -38; -35
COC1COC(C(C)=O)C1 + ClCl ⇌ COC1COC(C(C)=O)C1Cl + Cl: chlorination of a saturated carbon; -114; -115
COC1COC(C(C)=O)C1 + CN ⇌ CN=C(C)C1CC(OC)CO1 + O: imine formation with methylamine; 6; 6
COC1COC(C(C)=O)C1 + C ⇌ CC=O + COC1COC(C)C1: exchange of groups with methane; 38; 28
COC1COC(C(C)=O)C1 + C ⇌ CC + COC1COC(C=O)C1: exchange of groups with methane; 45; 42
COC1COC(C(C)=O)C1 + [H][H] ⇌ COC1COC(C(C)O)C1: hydrogenation of the C=O bond; -64; -28
COC1COC(C(F)(F)F)C1 + ClCl ⇌ COC1COC(Cl)(C(F)(F)F)C1 + Cl: chlorination of a saturated carbon; -122; -118
COC1COC(C(F)(F)F)C1 + C ⇌ COC1COC(C)C1 + FC(F)F: exchange of groups with methane; 26; 18
COC1COC(C(F)(F)F)C1 + ClCl ⇌ COC1CC(C(F)(F)F)OC1Cl + Cl: chlorination of a saturated carbon; -138; -135
COC1COC(C(N)=O)C1 + ClCl ⇌ COC1CC(C(N)=O)OC1Cl + Cl: chlorination of a saturated carbon; -137; -137
COC1COC(C(N)=O)C1 + C ⇌ COC1COC(C)C1 + NC=O: exchange of groups with methane; 41; 29
COC1COC(C(N)=O)C1 + O ⇌ COC1COC(C(=O)O)C1 + N: hydrolysis of the C(=O)-N bond; 15; 15
COC1COC(C(N)=O)C1 + ClCl ⇌ NC(=O)C1CC(OCCl)CO1 + Cl: chlorination of a saturated carbon; -127; -127
COC1COC(C=O)C1 + O ⇌ COC1COC(C(O)O)C1: hydration of the carbonyl group; -36; 12
COC1COC(C=O)C1 + CN ⇌ CN=CC1CC(OC)CO1 + O: imine formation with methylamine; -17; -15
COC1COC(C=O)C1 + [H][H] ⇌ COC1COC(CO)C1: hydrogenation of the C=O bond; -83; -45
COC1COC(C=O)C1 + NO ⇌ COC1COC(C=NO)C1 + O: oxime formation; -49; -47
COC1COC(C=O)C1 + C ⇌ C=O + COC1COC(C)C1: exchange of groups with methane; 39; 32
COC1COC(C=O)C1 + OO ⇌ COC1COC(C(=O)O)C1 + O: oxidation of the C(=O)-H group with hydrogen peroxide; -369; -363
COC1COC(C=O)C1 + CO ⇌ COC1COC(C(O)OC)C1: addition of methanol to the carbonyl group; -52; -1
COC1COC(C=O)C1 + C#N ⇌ COC1COC(C(O)C#N)C1: addition of hydrogen cyanide to the carbonyl group; -65; -19
COC1COC(CN)C1 + ClCl ⇌ COC1COC(Cl)(CN)C1 + Cl: chlorination of a saturated carbon; -152; -148
COC1COC(CN)C1 + ClCl ⇌ COC1CC(CN)OC1Cl + Cl: chlorination of a saturated carbon; -140; -136
COC1COC(CN)C1 + C ⇌ CN + COC1COC(C)C1: exchange of groups with methane; 22; 13
COC1COC(CO)C1 ⇌ COC1COC(C=O)C1 + [H][H]: loss of hydrogen from the alcohol; 83; 45
COC1COC(CO)C1 + ClCl ⇌ COC1COC(Cl)(CO)C1 + Cl: chlorination of a saturated carbon; -145; -143
COC1COC(CO)C1 + ClCl ⇌ COC1CC(CO)OC1Cl + Cl: chlorination of a saturated carbon; -145; -143
COC1COC(CO)C1 ⇌ C=C1CC(OC)CO1 + O: loss of water; 27; -22
COC1COC(CO)C1 + C ⇌ CO + COC1COC(C)C1: exchange of groups with methane; 31; 20
COC1COC(Cl)C1 + O ⇌ COC1COC(O)C1 + Cl: exchange of chlorine for hydroxyl; -1; 3
COC1COC(Cl)C1 ⇌ COC1C=COC1 + Cl: loss of hydrogen chloride; 63; 18
COC1COC(Cl)C1 + ClCl ⇌ COC1COC(Cl)C1Cl + Cl: chlorination of a saturated carbon; -115; -112
COC1COC(Cl)C1 + ClCl ⇌ COC1CC(Cl)OC1Cl + Cl: chlorination of a saturated carbon; -127; -125
COC1COC(O)C1 ⇌ COC1C=COC1 + O: loss of water; 64; 15
COC1COC(O)C1 ⇌ COC1COC(=O)C1 + [H][H]: loss of hydrogen from the alcohol; 19; -18
COC1COC(O)C1 + ClCl ⇌ COC1CC(O)OC1Cl + Cl: chlorination of a saturated carbon; -142; -139
COC1COC(O)C1 + ClCl ⇌ OC1CC(OCCl)CO1 + Cl: chlorination of a saturated carbon; -132; -130
COC1COC(OC)C1 + ClCl ⇌ COC1COC(OC)C1Cl + Cl: chlorination of a saturated carbon; -117; -114
COC1COC(OC)C1 + ClCl ⇌ COC1CC(Cl)(OC)CO1 + Cl: chlorination of a saturated carbon; -138; -134
COC1COC(P(C)(C)=O)C1 + ClCl ⇌ COC1CC(P(C)(C)=O)OC1Cl + Cl: chlorination of a saturated carbon; -142; -139
COC1COC(P(C)(C)=O)C1 + ClCl ⇌ COC1COC(P(C)(=O)CCl)C1 + Cl: chlorination of a saturated carbon; -99; -98